**Conformers (calculated, gas phase, atoms numbered as in the SMILES, hydrogens last, ±0.004 eV)**

**O=C(O)C/C=C\C=N/C1CC1**

| conformer | shape | ΔE (eV) |
| --- | --- | --- |
| 1 | O1-C2-O3-H12 0°; O1-C2-C4-C5 -7°; C2-C4-C5-C6 -168°; C5-C6-C7-N8 176°; C7-N8-C9-C10 -149° | 0.000 |
| 2 | O1-C2-O3-H12 0°; O1-C2-C4-C5 8°; C2-C4-C5-C6 152°; C5-C6-C7-N8 180°; C7-N8-C9-C10 147° | 0.001 |
| 3 | O1-C2-O3-H12 1°; O1-C2-C4-C5 -117°; C2-C4-C5-C6 114°; C5-C6-C7-N8 175°; C7-N8-C9-C10 -150° | 0.032 |

**O=C(O)C/C=C\C=N\C1CC1**

| conformer | shape | ΔE (eV) |
| --- | --- | --- |
| 1 | O1-C2-O3-H12 -179°; O1-C2-C4-C5 105°; C2-C4-C5-C6 95°; C5-C6-C7-N8 -31°; C7-N8-C9-C10 -147°; hydrogen bond O3-H···N8 1.76 Å | 0.000 |
| 2 | O1-C2-O3-H12 -179°; O1-C2-C4-C5 103°; C2-C4-C5-C6 94°; C5-C6-C7-N8 -30°; C7-N8-C9-C10 102°; hydrogen bond O3-H···N8 1.76 Å | 0.145 |

**C1CN[C@@H]2SCC[C@@H]2C1**

| conformer | shape | ΔE (eV) |
| --- | --- | --- |
| 1 | S5 on C4 axial; C7 on C8 equatorial | 0.000 |
| 2 | S5 on C4 equatorial; C7 on C8 axial | 0.049 |
| 3 | S5 on C4 axial; C7 on C8 equatorial | 0.095 |
| 4 | differs in other angles | 0.221 |

**c1ccc(C[C@@H]2CCCCCN2)cc1**

| conformer | shape | ΔE (eV) |
| --- | --- | --- |
| 1 | C3-C4-C5-C6 -103°; C4-C5-C6-C7 -175° | 0.000 |
| 2 | C3-C4-C5-C6 70°; C4-C5-C6-C7 -177° | 0.044 |
| 3 | C3-C4-C5-C6 106°; C4-C5-C6-C7 -62° | 0.053 |
| 4 | C3-C4-C5-C6 87°; C4-C5-C6-C7 64° | 0.084 |
| 5 | C3-C4-C5-C6 108°; C4-C5-C6-C7 -64° | 0.092 |

**CS[C@@H]1CCN(C=O)C1**

| conformer | shape | ΔE (eV) |
| --- | --- | --- |
| 1 | C1-S2-C3-C4 -178°; C5-N6-C7-O8 -178° | 0.000 |
| 2 | C1-S2-C3-C4 179°; C5-N6-C7-O8 180° | 0.010 |
| 3 | C1-S2-C3-C4 -70°; C5-N6-C7-O8 -3° | 0.014 |
| 4 | C1-S2-C3-C4 -70°; C5-N6-C7-O8 8° | 0.016 |
| 5 | C1-S2-C3-C4 52°; C5-N6-C7-O8 -3° | 0.036 |

**C=CC[C@@H](N)C(=O)NCOc1ccccc1**

| conformer | shape | ΔE (eV) |
| --- | --- | --- |
| 1 | C1-C2-C3-C4 -114°; C2-C3-C4-N5 65°; C3-C4-N5-H23 -41°; C3-C4-C6-O7 76°; C4-C6-N8-C9 -176°; hydrogen bond N8-H···N5 2.13 Å | 0.000 |
| 2 | C1-C2-C3-C4 108°; C2-C3-C4-N5 -62°; C3-C4-N5-H23 37°; C3-C4-C6-O7 40°; C4-C6-N8-C9 -170° | 0.022 |
| 3 | C1-C2-C3-C4 11°; C2-C3-C4-N5 69°; C3-C4-N5-H23 -41°; C3-C4-C6-O7 76°; C4-C6-N8-C9 -174°; hydrogen bond N8-H···N5 2.12 Å | 0.064 |
| 4 | C1-C2-C3-C4 -96°; C2-C3-C4-N5 -56°; C3-C4-N5-H23 44°; C3-C4-C6-O7 38°; C4-C6-N8-C9 -172° | 0.084 |
| 5 | C1-C2-C3-C4 -106°; C2-C3-C4-N5 -58°; C3-C4-N5-H23 -160°; C3-C4-C6-O7 71°; C4-C6-N8-C9 170° | 0.094 |